Molecules heated until they break, 1.5 ps at each temperature, calculated

SMILES	first breaks at (K)	bonds broken	pieces
FC(F)(OC#CBr)C1CCCC(C#CS)C1	3200	C–H and C–O	C9H11F2S and C2BrO
N#CC12CC(C34CC(C#CO)(C3)C4)(C1)C2	4000	5 C–C	C8H8N and C5H5O
Cl/C=C/C#Cc1ccc([SiH](c2ccc(C#C/C=C/Cl)cc2)c2ccc(C#C/C=C/Cl)cc2)cc1	none up to 4000	none	C30H19Cl3Si
Cc1ccc2c(c1)C1(C)c3ccccc3C2(C)c2cc(C)ccc21	4000	C~C, 3 C–C and C–H	C17H16 and C7H6
ONc1cc(COP)c2ccc3ccc([SiH2][SiH2]Cl)c4ccc1c2c34	3200	N–O	C17H16ClNOPSi2 and HO
NNC(=O)SC(SC(=O)NN)(SC(=O)NN)SC(=O)NN	2500	3 C–S and 2 N–N	C3H6N4O2S3, H2NS, 2 CHNO and H2N
Nc1ccc(OC2CC23CC3SSC2CC2)cc1	3200	3 C–C	C8H9NO and C6H8S2
C1CC1CC1CC1	4000	2 C–C and 2 C–H	C7H11 and H

* * *

SMILES                                                                                           first breaks at (K)  bonds broken                    pieces
C=CSSC1CC(SSC=C)CC(SSC=C)C1                                                                      4000                 C–C, C–S and S–S                C8H12S3, C2H3S2 and C2H3S
BNC#CC(F)(F)C12CC3CC(CC(C(C)(C)[SiH3])(C3)C1)C2                                                  3200                 2 C–C                           C15H23BF2NSi and CH3
PC12CC(C3CCCC(C45CC(P)(C4)C5)C3)(C1)C2                                                           4000                 8 C–C, 4 C–H and 2 C–P          C5H7, C5H6, 2 C3H4, 2 H2P and H
N#CC(=O)c1ccc(N=N[SiH]2O[SiH2]O[SiH](N=Nc3ccc(C(=O)C#N)cc3)O2)cc1                                3200                 C–N and N–Si                    C8H8N3O4Si3, C8H4NO and N2
FC(F)(F)COOSS[SiH2][Si](SSOOCC(F)(F)F)(SSOOCC(F)(F)F)SSOOCC(F)(F)F                               1000                 4 O–O                           C2H4F3O5S8Si2 and 3 C2H2F3O
COc1ccc(-c2ccc(-c3cc(-c4ccc(-c5ccc(OC)cc5)cc4)c4cccc(-c5ccc(-c6ccc(OC)cc6)cc5)c4c3)cc2)cc1       4000                 C~C and C–O                     C48H35O3 and CH3
COC12c3cc([SiH2]c4ccccc4)ccc3C(C(=O)NC3CC3)(c3ccc(C(F)(F)F)cc31)c1cc(Cl)ccc12                    4000                 2 C–C, C–H and C–N              C28H19ClF3OSi, C3H5N, CO and H
COC(=O)C1CC12CC2NC(=O)N[SiH3]                                                                    3200                 3 C–C and C–O                   C3H8N2OSi and C5H6O2
Nc1c(N)c(N)c(N)c(N)c1N                                                                           none up to 4000      none                            C6H12N6
O=CC(F)(F)/N=N/SS[SiH]1O[SiH2]O[SiH](SS/N=N/C(F)(F)C=O)O1                                        2500                 C–C, 2 C–N and 2 N–S            Si3H4S4O3, C2HF2O, CF2 (difluorocarbene), CHO and 2 N2 (nitrogen)
CC(C)(NNS)C(=O)c1cc(C(=O)C(C)(C)NNS)c2cccc(C(=O)C(C)(C)NNS)c2c1                                  2500                 C–N, 3 N–H and 2 N–S            C22H27N4O3S, H2S (hydrogen sulfide), HS, N2 and 2 H
C=CCCP[Si]1(c2ccc(SC#CCl)cc2)O[Si](COPCl)(NC=O)O[Si](C#CC(=O)NC2CCCCC2)(C(C)(C)NC(=O)OC(=O)O)O1  3200                 C=O, C–C, C–N and 2 C–O         C26H35Cl2N2O6P2SSi3, CHNO, CO2 and HO
POc1cscc1OP                                                                                      3200                 C~C, C–O, O–P and 2 P–H         C4H2OS, H2P, PO and H2
SCB1NBNBN1CS                                                                                     4000                 B–N, C–H and 2 C–S              C2H7B3N3, H2S (hydrogen sulfide) and HS
O=C(OO)OOC1CC12CC2C(=O)N[N+](=O)[O-]                                                             1800                 C–C and O–O                     C6H7N2O4 and CHO4
COB1N(OC)BN(OC)B(OC)N1OC                                                                         4000                 3 B–N, C–H, 2 C–O and N–O       C2H8B3N2O3, 2 CH3, CH2O and NO
CC(C)(C#CP)C(F)(F)C12CC(C(F)(F)C(C)(C)C#CP)(C1)C2                                                3200                 3 C–C, C–P and P–H              C16H18F4P, CH3 and HP
O=Cc1cccc(C=O)c1C=O                                                                              none up to 4000      none                            C9H6O3
N#C[SiH2]NNC1COC([N+](=O)[O-])COC(P)CO1                                                          3200                 2 C–N, C–O and C–P              C6H9O3, CH4N3Si, NO2 and H2P
CC(C)(F)[SiH2]C1CC12CC2[SiH2]C(C)(C)F                                                            4000                 4 C–C, 2 C–F, 3 C–H and 2 C–Si  C3H5FSi, C2H5FSi, C3H6, CH3, C2H2 and H